Computed bond dissociation enthalpy by substituent (gas phase, 298.15 K, from a machine-learned potential, ±0.02 eV)

substituent	molecule	product	bond dissociation enthalpy (eV)
dimethylamino	CN(C)NC(=O)NC1CCC1	CN(C)[NH] + O=[C]NC1CCC1	3.323
propynyl	CC#CNC(=O)NC1CCC1	CC#C[NH] + O=[C]NC1CCC1	3.391
4-chlorophenyl	O=C(Nc1ccc(Cl)cc1)NC1CCC1	O=[C]NC1CCC1 + [NH]c1ccc(Cl)cc1	3.475
benzyl	O=C(NCc1ccccc1)NC1CCC1	O=[C]NC1CCC1 + [NH]Cc1ccccc1	4.091
H	NC(=O)NC1CCC1	[NH2] + O=[C]NC1CCC1	4.149
formyl	O=CNC(=O)NC1CCC1	[NH]C=O + O=[C]NC1CCC1	4.534

substituent	molecule	product	bond dissociation enthalpy (eV)
isopropyl	CC(C)CNS(=O)(=O)CC(C)(C)C	CC(C)CN[S](=O)=O + [CH2]C(C)(C)C	3.174
methyl	CCNS(=O)(=O)CC(C)(C)C	CCN[S](=O)=O + [CH2]C(C)(C)C	3.175
H	CNS(=O)(=O)CC(C)(C)C	CN[S](=O)=O + [CH2]C(C)(C)C	3.179
vinyl	C=CCNS(=O)(=O)CC(C)(C)C	C=CCN[S](=O)=O + [CH2]C(C)(C)C	3.179
ethyl	CCCNS(=O)(=O)CC(C)(C)C	CCCN[S](=O)=O + [CH2]C(C)(C)C	3.195
acetyl	CC(=O)CNS(=O)(=O)CC(C)(C)C	CC(=O)CN[S](=O)=O + [CH2]C(C)(C)C	3.196
methoxycarbonyl	COC(=O)CNS(=O)(=O)CC(C)(C)C	COC(=O)CN[S](=O)=O + [CH2]C(C)(C)C	3.199
carboxy	CC(C)(C)CS(=O)(=O)NCC(=O)O	[CH2]C(C)(C)C + O=C(O)CN[S](=O)=O	3.204
amino	CC(C)(C)CS(=O)(=O)NCN	[CH2]C(C)(C)C + NCN[S](=O)=O	3.208
formyl	CC(C)(C)CS(=O)(=O)NCC=O	[CH2]C(C)(C)C + O=CCN[S](=O)=O	3.208
carbamoyl	CC(C)(C)CS(=O)(=O)NCC(N)=O	[CH2]C(C)(C)C + NC(=O)CN[S](=O)=O	3.217
methylthio	CSCNS(=O)(=O)CC(C)(C)C	CSCN[S](=O)=O + [CH2]C(C)(C)C	3.218
ethynyl	C#CCNS(=O)(=O)CC(C)(C)C	C#CCN[S](=O)=O + [CH2]C(C)(C)C	3.221
acetamido	CC(=O)NCNS(=O)(=O)CC(C)(C)C	CC(=O)NCN[S](=O)=O + [CH2]C(C)(C)C	3.238
chloro	CC(C)(C)CS(=O)(=O)NCCl	[CH2]C(C)(C)C + O=[S](=O)NCCl	3.266
bromo	CC(C)(C)CS(=O)(=O)NCBr	[CH2]C(C)(C)C + O=[S](=O)NCBr	3.272
fluoro	CC(C)(C)CS(=O)(=O)NCF	[CH2]C(C)(C)C + O=[S](=O)NCF	3.274
nitro	CC(C)(C)CS(=O)(=O)NC[N+](=O)[O-]	[CH2]C(C)(C)C + O=[N+]([O-])CN[S](=O)=O	3.287
cyano	CC(C)(C)CS(=O)(=O)NCC#N	[CH2]C(C)(C)C + N#CCN[S](=O)=O	3.297
hydroxy	CC(C)(C)CS(=O)(=O)NCO	[CH2]C(C)(C)C + O=[S](=O)NCO	3.314

substituent	molecule	product	bond dissociation enthalpy (eV)
bromo	COC(=O)CC(C)(C)Br	[CH2]C(C)(Br)CC(=O)OC + [H]	4.339
methylthio	COC(=O)CC(C)(C)SC	[CH2]C(C)(CC(=O)OC)SC + [H]	4.365
mercapto	COC(=O)CC(C)(C)S	[CH2]C(C)(S)CC(=O)OC + [H]	4.372
carbamoyl	COC(=O)CC(C)(C)C(N)=O	[CH2]C(C)(CC(=O)OC)C(N)=O + [H]	4.382
cyclopropyl	COC(=O)CC(C)(C)C1CC1	[CH2]C(C)(CC(=O)OC)C1CC1 + [H]	4.413
amino	COC(=O)CC(C)(C)N	[CH2]C(C)(N)CC(=O)OC + [H]	4.414
H	COC(=O)CC(C)C	[CH2]C(C)CC(=O)OC + [H]	4.417
tert-butyl	COC(=O)CC(C)(C)C(C)(C)C	[CH2]C(C)(CC(=O)OC)C(C)(C)C + [H]	4.419
dimethylamino	COC(=O)CC(C)(C)N(C)C	[CH2]C(C)(CC(=O)OC)N(C)C + [H]	4.430
ethyl	CCC(C)(C)CC(=O)OC	[CH2]C(C)(CC)CC(=O)OC + [H]	4.431
chloro	COC(=O)CC(C)(C)Cl	[CH2]C(C)(Cl)CC(=O)OC + [H]	4.435
phenyl	COC(=O)CC(C)(C)c1ccccc1	[CH2]C(C)(CC(=O)OC)c1ccccc1 + [H]	4.436
methoxycarbonyl	COC(=O)CC(C)(C)C(=O)OC	[CH2]C(C)(CC(=O)OC)C(=O)OC + [H]	4.441
aminomethyl	COC(=O)CC(C)(C)CN	[CH2]C(C)(CN)CC(=O)OC + [H]	4.445
methyl	COC(=O)CC(C)(C)C	[CH2]C(C)(C)CC(=O)OC + [H]	4.447
benzyl	COC(=O)CC(C)(C)Cc1ccccc1	[CH2]C(C)(CC(=O)OC)Cc1ccccc1 + [H]	4.447
vinyl	C=CC(C)(C)CC(=O)OC	[CH2]C(C)(C=C)CC(=O)OC + [H]	4.450
nitro	COC(=O)CC(C)(C)[N+](=O)[O-]	[CH2]C(C)(CC(=O)OC)[N+](=O)[O-] + [H]	4.467
trifluoromethyl	COC(=O)CC(C)(C)C(F)(F)F	[CH2]C(C)(CC(=O)OC)C(F)(F)F + [H]	4.477
fluoro	COC(=O)CC(C)(C)F	[CH2]C(C)(F)CC(=O)OC + [H]	4.491